**Conformers, computed (gas phase, atoms numbered as in the SMILES, hydrogens last, from a machine-learned potential, ±0.4 kJ/mol)**

Nc1ccc([C@@H]2C=C(c3cccs3)C2)cc1:

| conformer | shape | ΔE (kJ/mol) |
| --- | --- | --- |
| 1 | H17-N1-C2-C3 155°; C4-C5-C6-C7 -141°; C7-C8-C9-C10 180° | 0.0 |
| 2 | H17-N1-C2-C3 -156°; C4-C5-C6-C7 -142°; C7-C8-C9-C10 -1° | 3.4 |
| 3 | H17-N1-C2-C3 -155°; C4-C5-C6-C7 -142°; C7-C8-C9-C10 6° | 3.4 |

C=C(CO/C=C/C(F)(F)F)OC(C)=O:

| conformer | shape | ΔE (kJ/mol) |
| --- | --- | --- |
| 1 | C1-C2-C3-O4 7°; C2-C3-O4-C5 82°; C3-O4-C5-C6 -5°; C5-C6-C7-F8 -120°; C1-C2-O11-C12 -108° | 0.0 |
| 2 | C1-C2-C3-O4 117°; C2-C3-O4-C5 98°; C3-O4-C5-C6 3°; C5-C6-C7-F8 -1°; C1-C2-O11-C12 113° | 4.2 |
| 3 | C1-C2-C3-O4 129°; C2-C3-O4-C5 179°; C3-O4-C5-C6 0°; C5-C6-C7-F8 0°; C1-C2-O11-C12 127° | 4.5 |
| 4 | C1-C2-C3-O4 119°; C2-C3-O4-C5 178°; C3-O4-C5-C6 1°; C5-C6-C7-F8 1°; C1-C2-O11-C12 116° | 4.6 |
| 5 | C1-C2-C3-O4 32°; C2-C3-O4-C5 74°; C3-O4-C5-C6 -3°; C5-C6-C7-F8 -122°; C1-C2-O11-C12 128° | 5.1 |

C=C(CO/C=C\C(F)(F)F)OC(C)=O:

| conformer | shape | ΔE (kJ/mol) |
| --- | --- | --- |
| 1 | C1-C2-C3-O4 16°; C2-C3-O4-C5 74°; C3-O4-C5-C6 -167°; C5-C6-C7-F8 176°; C1-C2-O11-C12 -107° | 0.0 |
| 2 | C1-C2-C3-O4 134°; C2-C3-O4-C5 -67°; C3-O4-C5-C6 167°; C5-C6-C7-F8 -58°; C1-C2-O11-C12 129° | 1.0 |
| 3 | C1-C2-C3-O4 137°; C2-C3-O4-C5 131°; C3-O4-C5-C6 -176°; C5-C6-C7-F8 -179°; C1-C2-O11-C12 139° | 2.1 |

O=COCC1CCC1:

| conformer | shape | ΔE (kJ/mol) |
| --- | --- | --- |
| 1 | O1-C2-O3-C4 0°; C2-O3-C4-C5 180°; O3-C4-C5-C6 -69° | 0.0 |
| 2 | O1-C2-O3-C4 0°; C2-O3-C4-C5 180°; O3-C4-C5-C6 -54° | 0.0 |
| 3 | O1-C2-O3-C4 1°; C2-O3-C4-C5 96°; O3-C4-C5-C6 -73° | 0.8 |
| 4 | O1-C2-O3-C4 0°; C2-O3-C4-C5 102°; O3-C4-C5-C6 -55° | 1.6 |
| 5 | O1-C2-O3-C4 0°; C2-O3-C4-C5 108°; O3-C4-C5-C6 -172° | 2.8 |

O/N=C/c1ccc(SC2CCCCC2)c(/C=C/OC(F)(F)F)c1:

| conformer | shape | ΔE (kJ/mol) |
| --- | --- | --- |
| 1 | H24-O1-N2-C3 -179°; N2-C3-C4-C5 0°; C6-C7-S8-C9 114°; C7-S8-C9-C10 -68°; C7-C15-C16-C17 146°; S8 on C9 equatorial | 0.0 |
| 2 | H24-O1-N2-C3 -180°; N2-C3-C4-C5 0°; C6-C7-S8-C9 112°; C7-S8-C9-C10 -59°; C7-C15-C16-C17 147°; S8 on C9 axial | 0.3 |
| 3 | H24-O1-N2-C3 180°; N2-C3-C4-C5 -1°; C6-C7-S8-C9 61°; C7-S8-C9-C10 -173°; C7-C15-C16-C17 -147°; S8 on C9 equatorial | 5.3 |
| 4 | H24-O1-N2-C3 180°; N2-C3-C4-C5 -1°; C6-C7-S8-C9 110°; C7-S8-C9-C10 171°; C7-C15-C16-C17 -13°; S8 on C9 axial | 5.6 |
| 5 | H24-O1-N2-C3 179°; N2-C3-C4-C5 0°; C6-C7-S8-C9 -67°; C7-S8-C9-C10 -60°; C7-C15-C16-C17 26°; S8 on C9 axial | 7.1 |

O/N=C/c1ccc(SC2CCCCC2)c(/C=C\OC(F)(F)F)c1:

| conformer | shape | ΔE (kJ/mol) |
| --- | --- | --- |
| 1 | H24-O1-N2-C3 -180°; N2-C3-C4-C5 1°; C6-C7-S8-C9 113°; C7-S8-C9-C10 175°; C7-C15-C16-C17 148°; S8 on C9 equatorial | 0.0 |
| 2 | H24-O1-N2-C3 -180°; N2-C3-C4-C5 -180°; C6-C7-S8-C9 113°; C7-S8-C9-C10 178°; C7-C15-C16-C17 150°; S8 on C9 equatorial | 0.7 |
| 3 | H24-O1-N2-C3 -179°; N2-C3-C4-C5 -179°; C6-C7-S8-C9 114°; C7-S8-C9-C10 -57°; C7-C15-C16-C17 146°; S8 on C9 equatorial | 0.9 |
| 4 | H24-O1-N2-C3 -179°; N2-C3-C4-C5 -178°; C6-C7-S8-C9 112°; C7-S8-C9-C10 -63°; C7-C15-C16-C17 144°; S8 on C9 equatorial | 1.1 |
| 5 | H24-O1-N2-C3 180°; N2-C3-C4-C5 0°; C6-C7-S8-C9 -90°; C7-S8-C9-C10 -65°; C7-C15-C16-C17 -153°; S8 on C9 equatorial | 3.9 |